Geometry of CC(C)CNC(=O)CC(=O)N=[N+]=[N-], C7H12N4O2, calculated (gas phase, Å, at the energy minimum)

Rotational constants (GHz): 1.425, 0.380, 0.327

25
CC(C)CNC(=O)CC(=O)N=[N+]=[N-] C7H12N4O2
H -2.15 -1.82 1.26
H 1.28 3.19 0.10
H 0.23 -3.81 0.80
H 2.01 -1.42 0.27
H 1.76 2.56 -1.48
C 1.36 1.06 -0.03
H 0.88 -2.05 -0.94
C 0.31 -3.04 1.57
C -1.44 -1.62 0.46
O -0.91 1.82 -1.90
N -0.86 3.88 -0.83
N -3.02 4.31 -1.71
O 2.07 0.99 0.96
H 0.11 -0.92 1.77
H 1.32 -3.07 1.97
H -0.38 -3.29 2.37
H -1.68 -0.65 0.04
C 0.99 -1.34 -0.12
C 1.06 2.43 -0.65
N -2.00 4.05 -1.32
N 0.83 -0.00 -0.66
H 0.16 0.18 -1.39
C -0.32 2.62 -1.20
H -1.59 -2.38 -0.31
C -0.01 -1.67 0.98